**Bond lengths and angles, computed (isolated molecules, atoms numbered as in the SMILES, hydrogens last)**

CC(=O)N[C@H]1CO[C@H](O[N+](=O)[O-])C1

{"bond": "C1-C2", "length_angstrom": 1.508}
{"bond": "C2=O3", "length_angstrom": 1.219}
{"bond": "C2-N4", "length_angstrom": 1.361}
{"bond": "N4-C5", "length_angstrom": 1.449}
{"bond": "C5-C6", "length_angstrom": 1.516}
{"bond": "C6-O7", "length_angstrom": 1.433}
{"bond": "O7-C8", "length_angstrom": 1.394}
{"bond": "C8-O9", "length_angstrom": 1.439}
{"bond": "O9-N10", "length_angstrom": 1.420}
{"bond": "N10=O11", "length_angstrom": 1.202}
{"bond": "N10-O12", "length_angstrom": 1.196}
{"bond": "C8-C13", "length_angstrom": 1.533}
{"bond": "C13-C5", "length_angstrom": 1.535}

{"angle": "C1-C2-O3", "value_degrees": 122.5}
{"angle": "C1-C2-N4", "value_degrees": 115.9}
{"angle": "O3-C2-N4", "value_degrees": 121.6}
{"angle": "C2-N4-C5", "value_degrees": 120.5}
{"angle": "N4-C5-C6", "value_degrees": 109.3}
{"angle": "N4-C5-C13", "value_degrees": 112.5}
{"angle": "C6-C5-C13", "value_degrees": 100.9}
{"angle": "C5-C6-O7", "value_degrees": 103.2}
{"angle": "C6-O7-C8", "value_degrees": 107.0}
{"angle": "O7-C8-O9", "value_degrees": 110.5}
{"angle": "O7-C8-C13", "value_degrees": 107.6}
{"angle": "O9-C8-C13", "value_degrees": 104.9}
{"angle": "C8-O9-N10", "value_degrees": 113.4}
{"angle": "O9-N10-O11", "value_degrees": 117.8}

CC(=O)N[C@H]1CO[C@@H](O[N+](=O)[O-])C1

{"bond": "C1-C2", "length_angstrom": 1.507}
{"bond": "C2=O3", "length_angstrom": 1.219}
{"bond": "C2-N4", "length_angstrom": 1.362}
{"bond": "N4-C5", "length_angstrom": 1.449}
{"bond": "C5-C6", "length_angstrom": 1.529}
{"bond": "C6-O7", "length_angstrom": 1.445}
{"bond": "O7-C8", "length_angstrom": 1.379}
{"bond": "C8-O9", "length_angstrom": 1.456}
{"bond": "O9-N10", "length_angstrom": 1.415}
{"bond": "N10=O11", "length_angstrom": 1.198}
{"bond": "N10-O12", "length_angstrom": 1.200}
{"bond": "C8-C13", "length_angstrom": 1.517}
{"bond": "C13-C5", "length_angstrom": 1.527}

{"angle": "C1-C2-O3", "value_degrees": 122.5}
{"angle": "C1-C2-N4", "value_degrees": 115.7}
{"angle": "O3-C2-N4", "value_degrees": 121.7}
{"angle": "C2-N4-C5", "value_degrees": 119.6}
{"angle": "N4-C5-C6", "value_degrees": 113.1}
{"angle": "N4-C5-C13", "value_degrees": 111.2}
{"angle": "C6-C5-C13", "value_degrees": 101.5}
{"angle": "C5-C6-O7", "value_degrees": 106.5}
{"angle": "C6-O7-C8", "value_degrees": 110.3}
{"angle": "O7-C8-O9", "value_degrees": 110.8}
{"angle": "O7-C8-C13", "value_degrees": 107.0}
{"angle": "O9-C8-C13", "value_degrees": 104.2}
{"angle": "C8-O9-N10", "value_degrees": 113.5}
{"angle": "O9-N10-O11", "value_degrees": 112.4}

O/N=C(\[SiH3])Cc1ccccc1

{"bond": "O1-N2", "length_angstrom": 1.409}
{"bond": "N2=C3", "length_angstrom": 1.281}
{"bond": "C3-Si4", "length_angstrom": 1.889}
{"bond": "C3-C5", "length_angstrom": 1.505}
{"bond": "C5-C6", "length_angstrom": 1.511}
{"bond": "C6:C7", "length_angstrom": 1.396}
{"bond": "C7:C8", "length_angstrom": 1.389}
{"bond": "C8:C9", "length_angstrom": 1.392}
{"bond": "C9:C10", "length_angstrom": 1.390}
{"bond": "C10:C11", "length_angstrom": 1.392}
{"bond": "C11:C6", "length_angstrom": 1.393}

{"angle": "O1-N2-C3", "value_degrees": 110.3}
{"angle": "N2-C3-Si4", "value_degrees": 122.2}
{"angle": "N2-C3-C5", "value_degrees": 116.0}
{"angle": "Si4-C3-C5", "value_degrees": 121.8}
{"angle": "C3-C5-C6", "value_degrees": 111.0}
{"angle": "C5-C6-C7", "value_degrees": 119.9}
{"angle": "C5-C6-C11", "value_degrees": 121.2}
{"angle": "C7-C6-C11", "value_degrees": 118.9}
{"angle": "C6-C7-C8", "value_degrees": 120.6}
{"angle": "C7-C8-C9", "value_degrees": 120.1}
{"angle": "C8-C9-C10", "value_degrees": 119.7}
{"angle": "C9-C10-C11", "value_degrees": 120.1}
{"angle": "C10-C11-C6", "value_degrees": 120.7}

CSc1ccc(C(F)(F)F)c(Cl)c1

{"bond": "C1-S2", "length_angstrom": 1.795}
{"bond": "S2-C3", "length_angstrom": 1.752}
{"bond": "C3:C4", "length_angstrom": 1.399}
{"bond": "C4:C5", "length_angstrom": 1.382}
{"bond": "C5:C6", "length_angstrom": 1.395}
{"bond": "C6-C7", "length_angstrom": 1.503}
{"bond": "C7-F8", "length_angstrom": 1.337}
{"bond": "C7-F9", "length_angstrom": 1.337}
{"bond": "C7-F10", "length_angstrom": 1.338}
{"bond": "C6:C11", "length_angstrom": 1.393}
{"bond": "C11-Cl12", "length_angstrom": 1.727}
{"bond": "C11:C13", "length_angstrom": 1.390}
{"bond": "C13:C3", "length_angstrom": 1.392}

{"angle": "C1-S2-C3", "value_degrees": 102.8}
{"angle": "S2-C3-C4", "value_degrees": 116.8}
{"angle": "S2-C3-C13", "value_degrees": 124.1}
{"angle": "C4-C3-C13", "value_degrees": 119.2}
{"angle": "C3-C4-C5", "value_degrees": 120.2}
{"angle": "C4-C5-C6", "value_degrees": 121.2}
{"angle": "C5-C6-C7", "value_degrees": 119.8}
{"angle": "C5-C6-C11", "value_degrees": 118.3}
{"angle": "C7-C6-C11", "value_degrees": 122.0}
{"angle": "C6-C7-F8", "value_degrees": 112.1}
{"angle": "C6-C7-F9", "value_degrees": 112.1}
{"angle": "C6-C7-F10", "value_degrees": 111.2}
{"angle": "F8-C7-F9", "value_degrees": 107.3}
{"angle": "F8-C7-F10", "value_degrees": 106.9}

CN1COCC[C@H]1NC(=O)[C@H]1CSC[C@H]1[Si](C)(C)C

{"bond": "C1-N2", "length_angstrom": 1.458}
{"bond": "N2-C3", "length_angstrom": 1.445}
{"bond": "C3-O4", "length_angstrom": 1.415}
{"bond": "O4-C5", "length_angstrom": 1.422}
{"bond": "C5-C6", "length_angstrom": 1.517}
{"bond": "C6-C7", "length_angstrom": 1.531}
{"bond": "C7-N8", "length_angstrom": 1.455}
{"bond": "N8-C9", "length_angstrom": 1.350}
{"bond": "C9=O10", "length_angstrom": 1.226}
{"bond": "C9-C11", "length_angstrom": 1.521}
{"bond": "C11-C12", "length_angstrom": 1.531}
{"bond": "C12-S13", "length_angstrom": 1.823}
{"bond": "S13-C14", "length_angstrom": 1.833}
{"bond": "C14-C15", "length_angstrom": 1.530}
{"bond": "C15-Si16", "length_angstrom": 1.900}
{"bond": "Si16-C17", "length_angstrom": 1.871}
{"bond": "Si16-C18", "length_angstrom": 1.868}
{"bond": "Si16-C19", "length_angstrom": 1.863}
{"bond": "C7-N2", "length_angstrom": 1.460}
{"bond": "C15-C11", "length_angstrom": 1.543}

{"angle": "C1-N2-C3", "value_degrees": 112.2}
{"angle": "C1-N2-C7", "value_degrees": 111.7}
{"angle": "C3-N2-C7", "value_degrees": 111.2}
{"angle": "N2-C3-O4", "value_degrees": 114.2}
{"angle": "C3-O4-C5", "value_degrees": 109.3}
{"angle": "O4-C5-C6", "value_degrees": 110.4}
{"angle": "C5-C6-C7", "value_degrees": 110.2}
{"angle": "C6-C7-N8", "value_degrees": 111.3}
{"angle": "C6-C7-N2", "value_degrees": 112.5}
{"angle": "N8-C7-N2", "value_degrees": 107.3}
{"angle": "C7-N8-C9", "value_degrees": 121.3}
{"angle": "N8-C9-O10", "value_degrees": 122.4}
{"angle": "N8-C9-C11", "value_degrees": 116.8}
{"angle": "O10-C9-C11", "value_degrees": 120.8}

CN1COCC[C@H]1NC(=O)[C@H]1CSC[C@@H]1[Si](C)(C)C

{"bond": "C1-N2", "length_angstrom": 1.457}
{"bond": "N2-C3", "length_angstrom": 1.437}
{"bond": "C3-O4", "length_angstrom": 1.422}
{"bond": "O4-C5", "length_angstrom": 1.416}
{"bond": "C5-C6", "length_angstrom": 1.525}
{"bond": "C6-C7", "length_angstrom": 1.525}
{"bond": "C7-N8", "length_angstrom": 1.437}
{"bond": "N8-C9", "length_angstrom": 1.363}
{"bond": "C9=O10", "length_angstrom": 1.219}
{"bond": "C9-C11", "length_angstrom": 1.519}
{"bond": "C11-C12", "length_angstrom": 1.529}
{"bond": "C12-S13", "length_angstrom": 1.818}
{"bond": "S13-C14", "length_angstrom": 1.830}
{"bond": "C14-C15", "length_angstrom": 1.528}
{"bond": "C15-Si16", "length_angstrom": 1.903}
{"bond": "Si16-C17", "length_angstrom": 1.865}
{"bond": "Si16-C18", "length_angstrom": 1.864}
{"bond": "Si16-C19", "length_angstrom": 1.871}
{"bond": "C7-N2", "length_angstrom": 1.469}
{"bond": "C15-C11", "length_angstrom": 1.540}

{"angle": "C1-N2-C3", "value_degrees": 112.1}
{"angle": "C1-N2-C7", "value_degrees": 114.4}
{"angle": "C3-N2-C7", "value_degrees": 108.3}
{"angle": "N2-C3-O4", "value_degrees": 113.7}
{"angle": "C3-O4-C5", "value_degrees": 110.1}
{"angle": "O4-C5-C6", "value_degrees": 111.3}
{"angle": "C5-C6-C7", "value_degrees": 108.5}
{"angle": "C6-C7-N8", "value_degrees": 111.5}
{"angle": "C6-C7-N2", "value_degrees": 111.6}
{"angle": "N8-C7-N2", "value_degrees": 112.0}
{"angle": "C7-N8-C9", "value_degrees": 122.1}
{"angle": "N8-C9-O10", "value_degrees": 122.3}
{"angle": "N8-C9-C11", "value_degrees": 116.2}
{"angle": "O10-C9-C11", "value_degrees": 121.5}